## Geometry, computed (isolated molecules, Å, at the energy minimum)

25
C9H12N2O2
O -1.4223 -1.7057 -2.7817
O 1.2221 0.2388 1.1115
C 2.6523 -1.3209 2.1407
N -3.1328 -0.2562 -3.0564
H -0.1075 -1.2434 -0.7701
C -1.9480 -0.6452 -2.5003
H 1.7378 -0.1424 3.5193
H -1.2722 3.5531 -0.5471
H 2.0125 -1.3731 0.0857
C -0.0709 1.9968 0.2841
H -3.6894 0.4451 -2.6063
H 0.4287 2.6309 1.0022
H -3.6119 -0.9564 -3.5940
H 0.7428 -1.7652 1.2758
C 1.6084 -1.1317 1.0717
H 3.0062 -2.3506 2.0863
N 2.0570 -1.0998 3.4530
H 2.7456 -1.2320 4.1806
C -1.0246 2.5018 -0.5812
H 3.4999 -0.6635 1.9178
C -1.6591 1.6684 -1.5008
H -2.3764 2.0838 -2.1938
C -0.3485 -0.1957 -0.6854
C 0.2712 0.6424 0.2322
C -1.3211 0.3208 -1.5439

Structure: NCCOc1cccc(C(N)=O)c1

28
C11H15NO
H -0.4585 -1.5085 -0.5388
H -4.6002 1.3394 -2.7537
C 0.1770 1.5995 0.6358
H -0.2731 2.5736 0.7412
H 2.8380 -3.8630 1.5441
C 0.1026 -0.7066 -0.0777
H 3.7848 -3.2074 -0.6949
H 2.0134 2.1998 1.5544
C 3.4767 -2.4226 -0.0215
H -4.3380 0.9001 -0.3650
C -2.4494 1.8703 -0.2918
H -3.1669 0.6192 -2.4901
C 1.9994 -2.2680 0.2397
O -1.7772 0.6266 -0.4364
H 3.0914 0.0067 1.3451
C 2.0838 0.1438 0.9765
H 4.0585 -1.5148 -0.0798
C 1.3942 -0.9214 0.3828
H 1.3586 -2.9920 -0.2436
N -3.6902 1.4711 -2.3349
C 1.4761 1.3813 1.0958
C -0.5072 0.5430 0.0461
H -1.9011 2.6545 -0.8192
C -3.8170 1.7014 -0.9008
H -2.5274 2.1283 0.7678
C 2.9132 -2.8125 1.3094
H 3.1124 -2.1672 2.1522
H -4.3740 2.6252 -0.7427

Structure: NCCOc1cccc(C2CC2)c1

22
C8H11NOS
C 0.3701 1.3799 1.3311
C 1.9458 2.5469 -0.0837
H -1.2395 -2.5387 1.8984
N -1.5146 -3.1513 1.1419
H -1.5506 -0.8641 -1.3433
S 2.4306 1.7704 -2.7020
C 0.7320 0.6347 -0.9403
C 1.2923 2.3925 1.1372
H 1.5099 3.0762 1.9457
O -0.8292 -0.4657 0.5531
H -2.4428 -3.0375 -0.7173
H -0.1419 1.2528 2.2731
H 2.6640 3.3422 -0.2218
H -3.0197 -1.8021 0.4050
C 1.6606 1.6652 -1.1181
H 0.5266 -0.0400 -1.7573
H -0.2273 -1.9244 -0.7813
C 0.0900 0.4974 0.2854
H 3.1881 2.8370 -2.4309
H -2.1747 -3.8141 1.5235
C -2.1360 -2.3645 0.0836
C -1.1337 -1.3928 -0.4821

Structure: NCCOc1cccc(S)c1